## Tautomers, calculated (gas phase, 298.15 K, ±0.4 kcal/mol)

tautomer A: tautomer B, ΔH (A to B) (kcal/mol), ΔG (A to B) (kcal/mol)
- N#CC(N)C[N+](=O)[O-]: N#CC(N)C=[N+]([O-])O, 12.8, 13.1
- N#CCNC(N)=S: N#CCNC(=N)S, 10.5, 10.4
- N#CCNC(N)=S: N#CCN=C(N)S, 8.8, 9.1
- COC(=O)C(C)C#N: COC(O)=C(C)C#N, 17.2, 16.7
- C#CCNC(=O)OC: C#CCN=C(O)OC, 18.8, 19.9
- CC(=O)CC=NCBr: C=C(O)C=CNCBr, 5.9, 7.2
- CC(=O)CC=NCBr: C=C(O)CC=NCBr, 10.7, 11.9
- CC(=O)CC=NCBr: CC(=O)C=CNCBr, -9.9, -9.1
- CC(=O)CC=NCBr: CC(O)=CC=NCBr, -4.1, -2.7
- O=C(S)C1CC1: OC(S)=C1CC1, 30.9, 30.2
- O=C(S)C1CC1: OC(=S)C1CC1, 4.5, 5.0
- CC#CCCOC(C)=O: C=C(O)OCCC#CC, 25.6, 26.0
- N#CC1CCC(C=O)C1: N#CC1CCC(=CO)C1, 7.2, 7.1